# Conformers of CC(=O)NC(O)(O)CCF (computed, gas phase, atoms numbered as in the SMILES, hydrogens last, from a machine-learned potential, ±0.1 kcal/mol)

conformer: shape | relative energy (kcal/mol)
1: C1-C2-N4-C5 -175°; C2-N4-C5-O6 -62°; N4-C5-O6-H15 55°; N4-C5-O7-H16 -59°; N4-C5-C8-C9 -62°; hydrogen bond O6-H···O3 2.06 Å; hydrogen bond O7-H···O3 2.20 Å | 0.00
2: C1-C2-N4-C5 166°; C2-N4-C5-O6 48°; N4-C5-O6-H15 -43°; N4-C5-O7-H16 -78°; N4-C5-C8-C9 -68°; hydrogen bond O6-H···O3 1.81 Å | 1.56
3: C1-C2-N4-C5 -165°; C2-N4-C5-O6 -158°; N4-C5-O6-H15 78°; N4-C5-O7-H16 32°; N4-C5-C8-C9 -57°; hydrogen bond O7-H···O3 1.75 Å | 2.27
4: C1-C2-N4-C5 174°; C2-N4-C5-O6 45°; N4-C5-O6-H15 -45°; N4-C5-O7-H16 -82°; N4-C5-C8-C9 180°; hydrogen bond O6-H···O3 1.84 Å | 2.82
5: C1-C2-N4-C5 167°; C2-N4-C5-O6 -78°; N4-C5-O6-H15 -172°; N4-C5-O7-H16 -45°; N4-C5-C8-C9 -172°; hydrogen bond O7-H···O3 1.82 Å | 2.87